Computed reaction enthalpies from bond strengths (isolated molecules, 298.15 K, bond dissociation enthalpies in kcal/mol, ±0.5 kcal/mol):

C#CCC(=O)NC + hydrogen peroxide (OO) → water (O) + C#CCC(=O)NCO: ΔH -67.3 kcal/mol
  broken: H-C in C#CCC(=O)NC 93.7, O-O in hydrogen peroxide (OO) 50.1
  formed: H-O in water (O) 118.6, C-O in C#CCC(=O)NCO 92.5

C#CCC(=O)NCC + chlorine (ClCl) → chloromethane (CCl) + C#CCC(=O)NCCl: ΔH -19.9 kcal/mol
  broken: C-C in C#CCC(=O)NCC 83.7, Cl-Cl in chlorine (ClCl) 57.8
  formed: C-Cl in chloromethane (CCl) 83.6, C-Cl in C#CCC(=O)NCCl 77.8